A relaxed molecule, calculated positions (Å). Atoms in the order of the SMILES, hydrogens last

N[C@H](F)Cc1cccs1

atom x y z
N1 0.419 1.734 -1.351
C2 0.447 0.462 -1.958
F3 -0.818 0.084 -2.464
C4 0.885 -0.625 -0.989
C5 0.088 -0.649 0.276
C6 0.462 -0.164 1.502
C7 -0.541 -0.329 2.497
C8 -1.659 -0.938 2.007
S9 -1.503 -1.302 0.342
H10 0.111 2.448 -1.993
H11 -0.170 1.738 -0.530
H12 1.101 0.486 -2.828
H13 0.820 -1.580 -1.508
H14 1.930 -0.450 -0.738
H15 1.426 0.288 1.677
H16 -0.433 -0.015 3.523
H17 -2.564 -1.187 2.533

Bonds of each atom but hydrogen, with their lengths:
N1: C2 1.410, H10 1.008, H11 1.010
C2: N1 1.410, F3 1.414, C4 1.521, H12 1.089
F3: C2 1.414
C4: C2 1.521, C5 1.495, H13 1.089, H14 1.089
C5: C4 1.495, C6 1.370, S9 1.721
C6: C5 1.370, C7 1.422, H15 1.079
C7: C6 1.422, C8 1.364, H16 1.078
C8: C7 1.364, S9 1.711, H17 1.076
S9: C5 1.721, C8 1.711

Aromatic bonds: C5:C6, C5:S9, C6:C7, C7:C8, C8:S9